Computed heats of reaction (isolated molecules, 298.15 K, ±0.02 to 0.05 eV):

{"reaction": "COC(O)C(=O)OCNC(C)=O + water, O -> acetic acid, CC(=O)O + COC(O)C(=O)OCN", "type": "hydrolysis of the C(=O)-N bond", "delta_h_ev": 0.154, "gibbs_energy_of_reaction_ev": 0.077}
{"reaction": "COC(O)C(=O)OCNC(C)=O + methane, C -> ethane, CC + COC(O)C(=O)OCNC=O", "type": "exchange of groups with methane", "delta_h_ev": 0.404, "gibbs_energy_of_reaction_ev": 0.393}
{"reaction": "N#CCOCOCC(N)=O + water, O -> NC(=O)COCOCC(N)=O", "type": "addition of water to the C≡N bond", "delta_h_ev": -0.956, "gibbs_energy_of_reaction_ev": -0.423}
{"reaction": "N#CCOCOCC(N)=O + methane, C -> CCOCOCC#N + formamide, NC=O", "type": "exchange of groups with methane", "delta_h_ev": 0.319, "gibbs_energy_of_reaction_ev": 0.203}
{"reaction": "ClC1C=COC1 + hydrogen chloride, Cl -> ClC1COC(Cl)C1", "type": "addition of hydrogen chloride to the C=C bond", "delta_h_ev": -0.595, "gibbs_energy_of_reaction_ev": -0.136}
{"reaction": "ClC1C=COC1 + water, O -> OC1COCC1Cl", "type": "addition of water to the C=C bond", "delta_h_ev": -0.235, "gibbs_energy_of_reaction_ev": 0.251}
{"reaction": "CC(=O)CCN=[N+]=[N-] + chlorine, ClCl -> CC(=O)CC(Cl)N=[N+]=[N-] + hydrogen chloride, Cl", "type": "chlorination of a saturated carbon", "delta_h_ev": -1.306, "gibbs_energy_of_reaction_ev": -1.280}
{"reaction": "CC(=O)CCN=[N+]=[N-] + hydroxylamine, NO -> CC(CCN=[N+]=[N-])=NO + water, O", "type": "oxime formation", "delta_h_ev": -0.446, "gibbs_energy_of_reaction_ev": -0.394}
{"reaction": "C#CN(N)c1cc(N(C)c2nnc[nH]2)c(CN)nn1 + nitric acid, O[N+](=O)[O-] -> C#CN(N)c1nnc(CN)c(N(C)c2nnc[nH]2)c1[N+](=O)[O-] + water, O", "type": "nitration of the aromatic ring with nitric acid", "delta_h_ev": -0.549, "gibbs_energy_of_reaction_ev": -0.519}
{"reaction": "C#CN(N)c1cc(N(C)c2nnc[nH]2)c(CN)nn1 + chlorine, ClCl -> C#CN(N)c1cc(N(C)c2nnc[nH]2)c(C(N)Cl)nn1 + hydrogen chloride, Cl", "type": "chlorination of a saturated carbon", "delta_h_ev": -1.308, "gibbs_energy_of_reaction_ev": -1.286}
{"reaction": "CC(=S)c1ccncc1 + chlorine, ClCl -> CC(=S)c1ccncc1Cl + hydrogen chloride, Cl", "type": "chlorination of the aromatic ring", "delta_h_ev": -1.095, "gibbs_energy_of_reaction_ev": -1.085}
{"reaction": "CC(=S)c1ccncc1 + nitric acid, O[N+](=O)[O-] -> CC(=S)c1ccnc([N+](=O)[O-])c1 + water, O", "type": "nitration of the aromatic ring with nitric acid", "delta_h_ev": -1.224, "gibbs_energy_of_reaction_ev": -1.159}
{"reaction": "CC(C)(C)c1ccc2ccc(CO)cc2n1 + nitric acid, O[N+](=O)[O-] -> CC(C)(C)c1ccc2cc([N+](=O)[O-])c(CO)cc2n1 + water, O", "type": "nitration of the aromatic ring with nitric acid", "delta_h_ev": -1.257, "gibbs_energy_of_reaction_ev": -1.163}
{"reaction": "CC(C)(C)c1ccc2ccc(CO)cc2n1 + chlorine, ClCl -> CC(C)(C)c1nc2cc(CO)ccc2cc1Cl + hydrogen chloride, Cl", "type": "chlorination of the aromatic ring", "delta_h_ev": -1.092, "gibbs_energy_of_reaction_ev": -1.067}
{"reaction": "C#CCCC(=O)OCS + methane, C -> acetylene, C#C + CCCC(=O)OCS", "type": "exchange of groups with methane", "delta_h_ev": 0.286, "gibbs_energy_of_reaction_ev": 0.300}
{"reaction": "C#CCCC(=O)OCS + methane, C -> ethylacetylene, C#CCC + CC(=O)OCS", "type": "exchange of groups with methane", "delta_h_ev": 0.098, "gibbs_energy_of_reaction_ev": -0.008}